**Electron affinities of radicals, calculated (isolated molecules, 298.15 K, from a machine-learned potential, ±2 kJ/mol)**

radical,anion,electron affinity (kJ/mol)
Cc1cocc1C([NH])=O,Cc1cocc1C([NH-])=O,288.9